# Bond dissociation enthalpies of O=C(Nc1ccccc1)Nc1cncc(CCCc2nnco2)c1 (computed, gas phase, 298.15 K, ±3 kJ/mol)

bond: radicals formed | bond dissociation enthalpy (kJ/mol)
C-N: O=[C]Nc1cncc(CCCc2nnco2)c1 + [NH]c1ccccc1 | 342
C-N: [NH]C(=O)Nc1cncc(CCCc2nnco2)c1 + phenyl radical, [c]1ccccc1 | 440
C-N: O=[C]Nc1ccccc1 + [NH]c1cncc(CCCc2nnco2)c1 | 343
C-N: [NH]C(=O)Nc1ccccc1 + [c]1cncc(CCCc2nnco2)c1 | 440
C-C: O=C(Nc1ccccc1)Nc1c[c]cnc1 + [CH2]CCc1nnco1 | 441
C-C: [CH2]c1cncc(NC(=O)Nc2ccccc2)c1 + [CH2]Cc1nnco1 | 342
C-C: [CH2]Cc1cncc(NC(=O)Nc2ccccc2)c1 + [CH2]c1nnco1 | 349
C-C: [CH2]CCc1cncc(NC(=O)Nc2ccccc2)c1 + [c]1nnco1 | 498
N-H: O=C([N]c1ccccc1)Nc1cncc(CCCc2nnco2)c1 + hydrogen atom, [H] | 379
C-H: O=C(Nc1[c]cccc1)Nc1cncc(CCCc2nnco2)c1 + hydrogen atom, [H] | 475
C-H: O=C(Nc1c[c]ccc1)Nc1cncc(CCCc2nnco2)c1 + hydrogen atom, [H] | 471
C-H: O=C(Nc1cc[c]cc1)Nc1cncc(CCCc2nnco2)c1 + hydrogen atom, [H] | 464
N-H: O=C([N]c1cncc(CCCc2nnco2)c1)Nc1ccccc1 + hydrogen atom, [H] | 379
C-H: O=C(Nc1[c]ncc(CCCc2nnco2)c1)Nc1ccccc1 + hydrogen atom, [H] | 443
C-H: O=C(Nc1ccccc1)Nc1cn[c]c(CCCc2nnco2)c1 + hydrogen atom, [H] | 447
C-H: O=C(Nc1ccccc1)Nc1cncc([CH]CCc2nnco2)c1 + hydrogen atom, [H] | 364
C-H: O=C(Nc1ccccc1)Nc1cncc(C[CH]Cc2nnco2)c1 + hydrogen atom, [H] | 415
C-H: O=C(Nc1ccccc1)Nc1cncc(CC[CH]c2nnco2)c1 + hydrogen atom, [H] | 379
C-H: O=C(Nc1ccccc1)Nc1cncc(CCCc2nn[c]o2)c1 + hydrogen atom, [H] | 508
C-H: O=C(Nc1[c]c(CCCc2nnco2)cnc1)Nc1ccccc1 + hydrogen atom, [H] | 465